# Electron affinities of radicals, computed (isolated molecules, 298.15 K, from a machine-learned potential, ±0.4 kcal/mol)

| radical | anion | electron affinity (kcal/mol) |
| --- | --- | --- |
| [O]S(=O)(=O)OCC(=O)OC[N+](=O)[O-] | O=C(COS(=O)(=O)[O-])OC[N+](=O)[O-] | 124.5 |
| [O]S(=O)(=O)OCC(=O)OCc1ccccc1 | O=C(COS(=O)(=O)[O-])OCc1ccccc1 | 114.4 |
| O=C([CH]P(=O)(O)O)OCS | O=C([CH-]P(=O)(O)O)OCS | 75.4 |
| [O]P(=O)(O)CC(=O)OCS | O=C(CP(=O)([O-])O)OCS | 106.1 |
| O=C(CP(=O)(O)O)OC[S] | O=C(CP(=O)(O)O)OC[S-] | 84.0 |
| O=C([CH]S)OCBr | O=C([CH-]S)OCBr | 50.8 |
| O=C(C[S])OCBr | O=C(C[S-])OCBr | 63.5 |
| O=C([CH]S)OCCl | O=C([CH-]S)OCCl | 50.7 |
| O=C(C[S])OCCl | O=C(C[S-])OCCl | 62.7 |
| O=C([CH]S)OCF | O=C([CH-]S)OCF | 47.0 |
| O=C(C[S])OCF | O=C(C[S-])OCF | 61.3 |